Calculated conformers (isolated molecules, atoms numbered as in the SMILES, hydrogens last, from a machine-learned potential, ±0.1 kcal/mol):

**O=C(/C=C\Cc1ccccc1)OCc1cccs1**

conformer	shape	relative energy (kcal/mol)
1	O1-C2-C3-C4 20°; C3-C4-C5-C6 98°; C4-C5-C6-C7 103°; O1-C2-O12-C13 -9°; C2-O12-C13-C14 -77°	0.00
2	O1-C2-C3-C4 -8°; C3-C4-C5-C6 104°; C4-C5-C6-C7 94°; O1-C2-O12-C13 3°; C2-O12-C13-C14 84°	0.19
3	O1-C2-C3-C4 -11°; C3-C4-C5-C6 107°; C4-C5-C6-C7 95°; O1-C2-O12-C13 0°; C2-O12-C13-C14 180°	0.88
4	O1-C2-C3-C4 160°; C3-C4-C5-C6 109°; C4-C5-C6-C7 83°; O1-C2-O12-C13 -1°; C2-O12-C13-C14 175°	1.57

**C=C[C@@H]1CCC(=O)[C@@H](OC(C)=O)C1**

conformer	shape	relative energy (kcal/mol)
1	C1-C2-C3-C4 2°; C6-C8-O9-C10 -159°; C8-O9-C10-C11 179°	0.00
2	C1-C2-C3-C4 2°; C6-C8-O9-C10 -60°; C8-O9-C10-C11 -177°	0.68
3	C1-C2-C3-C4 122°; C6-C8-O9-C10 -62°; C8-O9-C10-C11 -178°	0.69
4	C1-C2-C3-C4 131°; C6-C8-O9-C10 -72°; C8-O9-C10-C11 173°	2.09
5	C1-C2-C3-C4 0°; C6-C8-O9-C10 -77°; C8-O9-C10-C11 172°	2.63